## Geometry (computed, isolated molecules, Å, at the energy minimum)

43
C17H19N3O4
C 2.152 0.199 -0.096
C 3.205 3.387 0.924
C 2.206 1.105 0.956
H -1.032 -1.002 -1.882
H -1.087 -3.241 -2.984
O 1.720 7.433 0.503
O 4.198 4.092 0.924
C -2.097 -3.566 0.183
H -1.301 -3.596 2.259
C 2.520 6.321 0.649
H -1.504 -5.095 -1.193
H -3.112 -5.305 -0.554
H 2.928 0.215 -0.850
H -3.938 -3.395 -1.916
H 3.578 6.461 0.719
H -3.164 -4.582 -2.950
N 3.282 2.020 1.066
H -2.435 -2.252 -3.513
O -1.277 -5.433 1.450
N 1.940 3.894 0.794
C -1.514 -4.249 1.399
C -2.976 -3.854 -2.161
H -2.640 -1.275 -1.228
C -2.417 -4.556 -0.930
C -2.019 -2.774 -2.652
C 1.193 1.086 1.917
H 4.222 1.676 0.973
N 0.379 5.664 0.533
H -0.326 7.658 0.325
O -0.969 -1.566 0.766
C -1.719 -1.775 -1.539
C 0.094 -0.717 0.751
C 0.473 6.949 0.443
C -1.146 -2.478 -0.318
H -3.008 -3.053 0.513
H 1.244 1.769 2.754
H 1.141 3.287 0.743
C 0.138 0.197 1.806
H -0.653 0.179 2.541
H 1.104 -1.410 -1.029
H -0.186 -2.947 -0.563
C 1.111 -0.721 -0.199
C 1.693 5.250 0.667

Structure: O=C[C@@H]1CCCC[C@H]1Oc1ccc(NC(=O)Nc2cocn2)cc1